Enthalpies of isomers (calculated, isolated molecules, 298.15 K, ±1.2 kJ/mol)

C14H25N3O2S:

{"isomer": "CC(C)(C)[C@@H]1CNN[C@@H](S[C@H]2CO[C@@H]2C#N)C[C@H]1CO", "relative_enthalpy_kj_per_mol": 15.8}
{"isomer": "CC(C)(C)[C@@H]1CNN[C@@H](S[C@@H]2CO[C@@H]2C#N)C[C@H]1CO", "relative_enthalpy_kj_per_mol": 15.6}
{"isomer": "CC(C)(C)[C@@H]1CNN[C@@H](S[C@@H]2CO[C@H]2C#N)C[C@@H]1CO", "relative_enthalpy_kj_per_mol": 9.5}
{"isomer": "CC(C)(C)[C@@H]1CNN[C@H](S[C@@H]2CO[C@@H]2C#N)C[C@H]1CO", "relative_enthalpy_kj_per_mol": 0.0}

C14H15NO2:

{"isomer": "CC/C=C/C=C\\C=C/c1ccc([N+](=O)[O-])cc1", "relative_enthalpy_kj_per_mol": 17.2}
{"isomer": "CC/C=C/C=C/C=C\\c1ccc([N+](=O)[O-])cc1", "relative_enthalpy_kj_per_mol": 10.3}
{"isomer": "CC/C=C/C=C\\C=C\\c1ccc([N+](=O)[O-])cc1", "relative_enthalpy_kj_per_mol": 6.2}
{"isomer": "CC/C=C/C=C/C=C/c1ccc([N+](=O)[O-])cc1", "relative_enthalpy_kj_per_mol": 0.0}